Computed bond strengths of CC(C)c1cccc(C(=O)NCN(C)C)c1 (gas phase, 298.15 K, ±0.03 eV):

bond: radicals formed; bond dissociation enthalpy (eV)
C-C: [CH3] + C[CH]c1cccc(C(=O)NCN(C)C)c1; 3.353
C-C: C[CH]C + CN(C)CNC(=O)c1c[c]ccc1; 4.382
C-C: CC(C)c1c[c]ccc1 + CN(C)CN[C]=O; 4.360
C-N: CC(C)c1cccc([C]=O)c1 + CN(C)C[NH]; 4.186
C-N: CC(C)c1cccc(C([NH])=O)c1 + [CH2]N(C)C; 3.850
C-N: [CH2]NC(=O)c1cccc(C(C)C)c1 + C[N]C; 3.265
C-N: C[N]CNC(=O)c1cccc(C(C)C)c1 + [CH3]; 3.449
C-H: [CH2]C(C)c1cccc(C(=O)NCN(C)C)c1 + [H]; 4.397
C-H: C[C](C)c1cccc(C(=O)NCN(C)C)c1 + [H]; 3.762
C-H: CC(C)c1[c]ccc(C(=O)NCN(C)C)c1 + [H]; 4.866
C-H: CC(C)c1c[c]cc(C(=O)NCN(C)C)c1 + [H]; 4.883
C-H: CC(C)c1cc[c]c(C(=O)NCN(C)C)c1 + [H]; 4.804
N-H: CC(C)c1cccc(C(=O)[N]CN(C)C)c1 + [H]; 4.603
C-H: CC(C)c1cccc(C(=O)N[CH]N(C)C)c1 + [H]; 4.007
C-H: [CH2]N(C)CNC(=O)c1cccc(C(C)C)c1 + [H]; 3.981
C-H: CC(C)c1[c]c(C(=O)NCN(C)C)ccc1 + [H]; 4.763